Electron affinities of radicals, computed (gas phase, 298.15 K, machine-learned potential, ±2 kJ/mol):

radical	anion	electron affinity (kJ/mol)
CCC=C=CC[CH]C#N	CCC=C=CC[CH-]C#N	152